## Bracelet cut from table salt, Na28Cl28, heated, 1.5 ps at each temperature, computed

temperature (K)  bonds left from before heating  pieces  outcome
300              100%                            1       holds its shape
700              96%                             1       bends but holds
1100             83%                             1       rearranges
1600             60%                             1       loses its order
2200             38%                             1       loses its order

Relaxed (Å):
Cl -9.41 -5.39 0.23
Na -9.20 -4.97 2.79
Na -9.47 -2.79 0.20
Cl -10.21 -2.55 2.79
Cl -9.80 0.08 -0.17
Na -10.11 -0.05 2.53
Na -9.25 2.56 0.34
Cl -9.20 2.39 2.92
Cl -4.69 -6.80 -0.09
Na -4.75 -7.05 2.53
Na -6.75 -5.17 0.31
Cl -6.69 -5.48 3.08
Cl -6.86 -2.57 -0.38
Na -7.20 -0.12 -0.72
Cl -6.61 2.38 -0.00
Na -6.63 2.66 2.80
Na -4.20 3.46 0.27
Cl -4.26 3.63 2.85
Na -2.37 -7.88 0.13
Cl -2.45 -8.25 2.79
Cl -2.48 5.30 -0.30
Na -2.42 5.51 2.67
Na -2.51 7.93 0.00
Cl -2.60 8.14 2.56
Cl 0.15 -8.47 -0.12
Na 0.07 -8.58 2.48
Na 0.22 5.58 -0.10
Cl 0.22 5.45 2.56
Cl 0.04 8.28 -0.38
Na 0.06 8.18 2.47
Na 2.34 -7.06 0.06
Cl 2.31 -7.35 3.05
Cl 2.46 -4.41 0.30
Na 2.62 -4.73 2.84
Cl 2.89 5.64 -0.35
Na 2.88 5.81 2.63
Na 2.63 8.25 -0.01
Cl 2.68 8.46 2.54
Cl 4.99 -7.41 0.06
Na 4.92 -7.39 2.62
Na 5.08 -4.78 0.22
Cl 5.26 -4.81 3.08
Cl 7.04 -3.02 -0.01
Na 7.07 -2.91 2.80
Na 7.01 -0.34 0.10
Cl 6.71 -0.27 2.76
Cl 6.80 2.33 -0.22
Na 6.80 2.39 2.76
Na 4.79 3.94 0.18
Cl 4.82 4.09 2.75
Na 9.63 -2.81 0.39
Cl 9.70 -2.80 2.96
Cl 9.74 -0.23 -0.01
Na 9.46 -0.16 2.81
Na 9.40 2.34 0.28
Cl 9.45 2.49 2.84

---

## Rocket cut from lithium fluoride, Li17F17

Root-mean-square spreads of the atoms along three axes (Å): as cut 3.5 × 1.8 × 1.5, relaxed 2.3 × 1.8 × 1.3

Energy released: 21.9 eV, ±2%

As cut (Å):
Li (-1.92, -3.92, -1.97); F (-1.97, -1.94, -1.99); F (-1.96, -0.03, 0.00); Li (-1.99, 0.01, 1.93); F (-1.94, 0.02, 3.92); Li (-1.94, 0.01, 5.86); F (-1.94, 1.99, -1.94); Li (-1.97, 3.91, -1.93); Li (-0.00, -1.96, -1.96); F (0.01, -1.95, 0.03); Li (0.01, -1.95, 1.99); F (0.03, -1.97, 3.93); Li (-0.00, -1.97, 5.90); F (-0.02, 0.02, -1.94); Li (0.00, 0.01, 0.01); F (-0.01, 0.01, 1.99); Li (0.01, -0.06, 3.95); F (0.02, 0.02, 5.87); Li (-0.00, -0.01, 7.83); Li (0.06, 1.98, -1.97); F (0.00, 1.96, -0.05); Li (0.00, 1.93, 1.93); F (0.01, 1.94, 3.95); Li (-0.00, 1.98, 5.86); F (0.02, 1.98, 7.86); Li (1.97, 0.01, -1.96); F (1.96, -0.01, 0.02); Li (1.92, -0.00, 2.00); F (1.97, -0.04, 3.95); Li (1.95, -0.00, 5.87); F (1.95, 0.01, 7.82); Li (3.91, -0.02, -3.95); F (3.94, 0.02, -1.94); F (5.86, 0.01, -3.89)

Relaxed (Å):
Li 0.05 -3.15 0.94
F -1.43 -2.38 0.22
F -2.37 0.39 -0.37
Li -1.51 0.81 1.13
F -1.83 -0.38 2.85
Li -1.76 -0.55 4.72
F 0.24 2.29 -2.12
Li 0.66 3.12 -0.62
Li -1.65 -1.11 -0.97
F 1.52 -2.23 0.68
Li -1.75 -1.95 1.93
F -0.59 -3.14 2.62
Li 0.19 -2.47 4.03
F -0.17 -0.35 -1.66
Li 1.05 -0.81 -0.34
F 0.30 0.12 1.30
Li -0.09 0.33 3.16
F -0.63 -1.76 5.42
Li 0.68 -0.41 5.51
Li -1.07 1.40 -1.19
F -0.68 2.38 0.45
Li 0.84 1.99 1.47
F 0.93 1.92 3.25
Li 0.65 2.01 5.01
F -0.69 0.83 5.04
Li 1.18 0.79 -2.18
F 2.37 0.26 -0.98
Li 1.85 -0.98 1.93
F 1.21 -0.95 3.69
Li 2.41 0.75 3.71
F 1.96 0.91 5.51
Li 3.02 1.21 0.40
F 2.06 2.73 0.39
F 3.02 0.40 2.03